Conformers of C[Si](C)(C)[C@@H]1C[C@@H]2CCCC[C@]2(CC2CCCCCC2)C1 (calculated, isolated molecules, atoms numbered as in the SMILES, hydrogens last, ±0.1 kcal/mol)

conformer  shape                                                                                                                         ΔE (kcal/mol)
1          C1-Si2-C5-C6 62°; C11-C12-C13-C14 177°; C12-C13-C14-C15 139°; C6 on C7 axial; C13 on C12 axial; C21 on C12 equatorial         0.00
2          C1-Si2-C5-C6 60°; C11-C12-C13-C14 -40°; C12-C13-C14-C15 172°; C6 on C7 axial; C13 on C12 axial; C21 on C12 equatorial         0.06
3          C1-Si2-C5-C6 -57°; C11-C12-C13-C14 -62°; C12-C13-C14-C15 95°; C6 on C7 axial; C13 on C12 axial; C21 on C12 equatorial         0.20
4          C1-Si2-C5-C6 179°; C11-C12-C13-C14 -66°; C12-C13-C14-C15 -105°; C6 on C7 equatorial; C13 on C12 equatorial; C21 on C12 axial  0.29